**Vibrations of C=CC[SiH2]CCF, C5H11FSi, calculated (isolated molecules, harmonic)**

Harmonic vibrations (cm^-1): 41, 66, 88, 114, 158, 212, 276, 379, 404, 519, 595, 647, 670, 747, 773, 809, 891, 924, 950, 961, 974, 1016, 1035, 1063, 1084, 1193, 1211, 1224, 1238, 1325, 1327, 1416, 1439, 1467, 1469, 1521, 1684, 2230, 2241, 3030, 3041, 3052, 3082, 3087, 3110, 3139, 3146, 3237
Zero-point energy: 91.9 kcal/mol
Entropy at 298.15 K (vibrations below 60 cm^-1 counted as 60): 404.6 J/(mol K)
Rotational constants (GHz): 2.578, 1.267, 0.939